Relaxed molecules, calculated positions (Å). Atoms in the order of the SMILES, hydrogens last

# C=C/C=C(\C=C)C(=O)P(C)C

atom  x (Å)   y (Å)   z (Å)
C1    -1.637  1.363   -3.059
C2    -1.613  0.348   -2.183
C3    -0.504  0.145   -1.273
C4    -0.411  -0.795  -0.304
C5    -1.461  -1.754  0.065
C6    -2.752  -1.445  0.220
C7    0.883   -0.954  0.424
O8    1.162   -2.005  0.971
P9    2.077   0.486   0.462
C10   3.227   -0.193  1.707
C11   1.066   1.613   1.515
H12   -2.460  1.493   -3.746
H13   -0.831  2.085   -3.099
H14   -2.428  -0.362  -2.156
H15   0.358   0.784   -1.437
H16   -1.116  -2.756  0.284
H17   -3.116  -0.437  0.079
H18   -3.467  -2.198  0.518
H19   2.700   -0.575  2.579
H20   3.799   -1.004  1.264
H21   3.917   0.596   2.005
H22   0.212   1.981   0.949
H23   0.713   1.117   2.419
H24   1.682   2.467   1.796

Double bonds: C1=C2, C3=C4, C5=C6, C7=O8

Angles: C1–C2–C3 122°, C2–C3–C4 127°, C3–C4–C5 126°, C3–C4–C7 119°, C5–C4–C7 115°, C4–C5–C6 125°, C4–C7–O8 121°, C4–C7–P9 119°, O8–C7–P9 121°, C7–P9–C10 97°, C7–P9–C11 98°, C10–P9–C11 101°

C3=C4 E: C2 and C7 on opposite sides

# C[C@@](O)(F)C#N

atom  x (Å)   y (Å)   z (Å)
C1    -0.752  0.756   -0.553
C2    0.373   -0.098  -0.036
O3    0.418   -1.265  -0.761
F4    1.565   0.584   -0.183
C5    0.243   -0.378  1.420
N6    0.115   -0.622  2.542
H7    -0.760  1.709   -0.031
H8    -0.588  0.915   -1.615
H9    -1.699  0.246   -0.401
H10   1.086   -1.847  -0.385

Triple bond: C5#N6

Angles: C1–C2–O3 109°, C1–C2–F4 109°, C1–C2–C5 112°, O3–C2–F4 110°, O3–C2–C5 111°, F4–C2–C5 106°, C2–C5–N6 178°